## Electron affinities of radicals (calculated, isolated molecules, 298.15 K, from a machine-learned potential, ±0.5 kcal/mol)

radical: anion; electron affinity (kcal/mol)
- NC1COC(P([O])(=O)O)C1: NC1COC(P(=O)([O-])O)C1; 99.2